Computed conformers (gas phase, atoms numbered as in the SMILES, hydrogens last, machine-learned potential, ±0.1 kcal/mol):

**Cc1cccc(NCC(=O)O)c1**

conformer: shape, ΔE (kcal/mol)
1: C5-C6-N7-C8 -19°; C6-N7-C8-C9 -162°; N7-C8-C9-O10 11°; C8-C9-O11-H22 -178°, 0.00
2: C5-C6-N7-C8 162°; C6-N7-C8-C9 -162°; N7-C8-C9-O10 11°; C8-C9-O11-H22 -178°, 0.02
3: C5-C6-N7-C8 156°; C6-N7-C8-C9 90°; N7-C8-C9-O10 -165°; C8-C9-O11-H22 -4°, 0.87
4: C5-C6-N7-C8 -26°; C6-N7-C8-C9 90°; N7-C8-C9-O10 -165°; C8-C9-O11-H22 -4°, 1.02
5: C5-C6-N7-C8 50°; C6-N7-C8-C9 77°; N7-C8-C9-O10 14°; C8-C9-O11-H22 -177°, 1.54

**CC(=O)C[C@@H]1COC(=O)[C@H]1CCO**

1: C1-C2-C4-C5 -179°; C2-C4-C5-C6 -67°; C8-C10-C11-C12 -91°; C10-C11-C12-O13 47°; C11-C12-O13-H27 28°; hydrogen bond O13-H···O9 1.96 Å, 0.00
2: C1-C2-C4-C5 -178°; C2-C4-C5-C6 -67°; C8-C10-C11-C12 178°; C10-C11-C12-O13 53°; C11-C12-O13-H27 67°, 0.61
3: C1-C2-C4-C5 -178°; C2-C4-C5-C6 -66°; C8-C10-C11-C12 44°; C10-C11-C12-O13 -94°; C11-C12-O13-H27 55°; hydrogen bond O13-H···O9 1.96 Å, 1.14
4: C1-C2-C4-C5 -166°; C2-C4-C5-C6 -163°; C8-C10-C11-C12 -92°; C10-C11-C12-O13 47°; C11-C12-O13-H27 30°; hydrogen bond O13-H···O9 1.98 Å, 1.25
5: C1-C2-C4-C5 108°; C2-C4-C5-C6 67°; C8-C10-C11-C12 -79°; C10-C11-C12-O13 -66°; C11-C12-O13-H27 169°, 1.32

**CC(C)(C)C[C@@H](O)CCN**

1: C1-C2-C5-C6 -78°; C2-C5-C6-O7 58°; C5-C6-O7-H23 165°; C5-C6-C8-C9 173°; C6-C8-C9-N10 64°; hydrogen bond O7-H···N10 1.94 Å, 0.00
2: C1-C2-C5-C6 -43°; C2-C5-C6-O7 169°; C5-C6-O7-H23 79°; C5-C6-C8-C9 -55°; C6-C8-C9-N10 -61°; hydrogen bond O7-H···N10 2.00 Å, 2.63
3: C1-C2-C5-C6 48°; C2-C5-C6-O7 -72°; C5-C6-O7-H23 174°; C5-C6-C8-C9 167°; C6-C8-C9-N10 65°; hydrogen bond O7-H···N10 1.97 Å, 3.16
4: C1-C2-C5-C6 176°; C2-C5-C6-O7 68°; C5-C6-O7-H23 67°; C5-C6-C8-C9 178°; C6-C8-C9-N10 74°; hydrogen bond N10-H···O7 2.27 Å, 3.64
5: C1-C2-C5-C6 -164°; C2-C5-C6-O7 172°; C5-C6-O7-H23 -168°; C5-C6-C8-C9 -157°; C6-C8-C9-N10 -45°; hydrogen bond O7-H···N10 2.20 Å, 3.65

**C(=C/c1cccnn1)/c1ccccc1**

1: C1-C2-C3-C4 -34°; C2-C1-C9-C10 -48°, 0.00
2: C1-C2-C3-C4 -153°; C2-C1-C9-C10 34°, 2.53

**CC(=O)OCC[C@@H](C)S(C)(=O)=O**

1: C1-C2-O4-C5 177°; C2-O4-C5-C6 80°; O4-C5-C6-C7 179°; C5-C6-C7-C8 -63°; C6-C7-S9-C10 47°, 0.00
2: C1-C2-O4-C5 179°; C2-O4-C5-C6 77°; O4-C5-C6-C7 50°; C5-C6-C7-C8 59°; C6-C7-S9-C10 62°, 0.31
3: C1-C2-O4-C5 -179°; C2-O4-C5-C6 -180°; O4-C5-C6-C7 57°; C5-C6-C7-C8 60°; C6-C7-S9-C10 173°, 0.44
4: C1-C2-O4-C5 179°; C2-O4-C5-C6 180°; O4-C5-C6-C7 58°; C5-C6-C7-C8 62°; C6-C7-S9-C10 64°, 0.51
5: C1-C2-O4-C5 -180°; C2-O4-C5-C6 -80°; O4-C5-C6-C7 -59°; C5-C6-C7-C8 153°; C6-C7-S9-C10 -72°, 0.84

**CC(=O)[C@@H]1CC(=O)N([N+](=O)[O-])C1**

1: C1-C2-C4-C5 -178°; C6-N8-N9-O10 33°, 0.00
2: C1-C2-C4-C5 -64°; C6-N8-N9-O10 -151°, 0.06
3: C1-C2-C4-C5 -78°; C6-N8-N9-O10 -22°, 0.56
4: C1-C2-C4-C5 58°; C6-N8-N9-O10 156°, 1.45